# Conformers (computed, isolated molecules, atoms numbered as in the SMILES, hydrogens last, from a machine-learned potential, ±0.4 kJ/mol)

## CC(=O)C[C@@H](O)OC(C)=O

conformer: shape | ΔE (kJ/mol)
- 1: C1-C2-C4-C5 163°; C2-C4-C5-O6 172°; C4-C5-O6-H17 -173°; C4-C5-O7-C8 174°; C5-O7-C8-C9 -175°; hydrogen bond O6-H···O10 2.15 Å | 0.00
- 2: C1-C2-C4-C5 162°; C2-C4-C5-O6 173°; C4-C5-O6-H17 -173°; C4-C5-O7-C8 173°; C5-O7-C8-C9 -175°; hydrogen bond O6-H···O10 2.16 Å | 0.02
- 3: C1-C2-C4-C5 -156°; C2-C4-C5-O6 -56°; C4-C5-O6-H17 48°; C4-C5-O7-C8 82°; C5-O7-C8-C9 175°; hydrogen bond O6-H···O3 1.93 Å | 4.51
- 4: C1-C2-C4-C5 -46°; C2-C4-C5-O6 -45°; C4-C5-O6-H17 -170°; C4-C5-O7-C8 174°; C5-O7-C8-C9 -177°; hydrogen bond O6-H···O10 2.14 Å | 8.66
- 5: C1-C2-C4-C5 118°; C2-C4-C5-O6 177°; C4-C5-O6-H17 59°; C4-C5-O7-C8 -73°; C5-O7-C8-C9 -179°; hydrogen bond O6-H···O10 2.07 Å | 13.04

## CC(=O)C[C@@H](O)[S@@](C)=O

- 1: C1-C2-C4-C5 175°; C2-C4-C5-O6 171°; C4-C5-O6-H16 89°; C4-C5-S7-C8 160°; hydrogen bond O6-H···O9 1.90 Å | 0.00
- 2: C1-C2-C4-C5 -136°; C2-C4-C5-O6 -50°; C4-C5-O6-H16 31°; C4-C5-S7-C8 -161°; hydrogen bond O6-H···O3 1.81 Å | 2.81
- 3: C1-C2-C4-C5 -148°; C2-C4-C5-O6 -60°; C4-C5-O6-H16 42°; C4-C5-S7-C8 -118°; hydrogen bond O6-H···O3 1.88 Å | 5.56
- 4: C1-C2-C4-C5 -104°; C2-C4-C5-O6 64°; C4-C5-O6-H16 85°; C4-C5-S7-C8 166°; hydrogen bond O6-H···O9 1.96 Å | 5.59

## CC(=O)C[C@@H](O)[S@](C)=O

- 1: C1-C2-C4-C5 -148°; C2-C4-C5-O6 -56°; C4-C5-O6-H16 42°; C4-C5-S7-C8 165°; hydrogen bond O6-H···O3 1.90 Å | 0.00
- 2: C1-C2-C4-C5 167°; C2-C4-C5-O6 62°; C4-C5-O6-H16 -59°; C4-C5-S7-C8 173°; hydrogen bond O6-H···O3 2.03 Å | 5.78
- 3: C1-C2-C4-C5 -158°; C2-C4-C5-O6 -175°; C4-C5-O6-H16 155°; C4-C5-S7-C8 -43°; hydrogen bond O6-H···O9 1.85 Å | 6.06
- 4: C1-C2-C4-C5 -100°; C2-C4-C5-O6 69°; C4-C5-O6-H16 164°; C4-C5-S7-C8 -54°; hydrogen bond O6-H···O9 2.04 Å | 6.65

## CC(=O)C[C@@H](O)[N+](=O)[O-]

- 1: C1-C2-C4-C5 -161°; C2-C4-C5-O6 -56°; C4-C5-O6-H16 52°; C4-C5-N7-O8 60°; hydrogen bond O6-H···O3 1.96 Å | 0.00
- 2: C1-C2-C4-C5 144°; C2-C4-C5-O6 165°; C4-C5-O6-H16 169°; C4-C5-N7-O8 27° | 3.10
- 3: C1-C2-C4-C5 -158°; C2-C4-C5-O6 78°; C4-C5-O6-H16 170°; C4-C5-N7-O8 -144° | 5.97
- 4: C1-C2-C4-C5 163°; C2-C4-C5-O6 -64°; C4-C5-O6-H16 139°; C4-C5-N7-O8 46°; hydrogen bond O6-H···O9 1.97 Å | 7.71

## CC(=O)C[C@@H](O)c1ccc(C#N)cc1

- 1: C1-C2-C4-C5 171°; C2-C4-C5-O6 62°; C4-C5-O6-H21 -62°; C4-C5-C7-C8 -103°; hydrogen bond O6-H···O3 2.04 Å | 0.00
- 2: C1-C2-C4-C5 -145°; C2-C4-C5-O6 -62°; C4-C5-O6-H21 46°; C4-C5-C7-C8 70°; hydrogen bond O6-H···O3 1.94 Å | 5.21
- 3: C1-C2-C4-C5 -154°; C2-C4-C5-O6 -60°; C4-C5-O6-H21 48°; C4-C5-C7-C8 70°; hydrogen bond O6-H···O3 1.94 Å | 5.29

## CC(=O)C[C@@H](O)c1ccco1

- 1: C1-C2-C4-C5 169°; C2-C4-C5-O6 63°; C4-C5-O6-H18 -62°; C4-C5-C7-C8 -120°; hydrogen bond O6-H···O3 2.07 Å | 0.00
- 2: C1-C2-C4-C5 -148°; C2-C4-C5-O6 -64°; C4-C5-O6-H18 52°; C4-C5-C7-C8 -137°; hydrogen bond O6-H···O3 1.99 Å | 1.42
- 3: C1-C2-C4-C5 -130°; C2-C4-C5-O6 -59°; C4-C5-O6-H18 40°; C4-C5-C7-C8 127°; hydrogen bond O6-H···O3 1.95 Å | 6.43
- 4: C1-C2-C4-C5 -138°; C2-C4-C5-O6 -59°; C4-C5-O6-H18 43°; C4-C5-C7-C8 138°; hydrogen bond O6-H···O3 1.93 Å | 6.51